# Bonds broken and formed (calculated, isolated molecules, 298.15 K, bond dissociation enthalpies in kJ/mol, ±2 kJ/mol)

COC(C)(C)CS + BrBr → COC(C)(C)Br + SCBr; broken C-C in COC(C)(C)CS 332, Br-Br in BrBr 192; formed C-Br in COC(C)(C)Br 296, C-Br in SCBr 261; ΔH 524 - 557 = -33 kJ/mol